# Enthalpies of isomers (calculated, gas phase, 298.15 K, machine-learned potential, ±0.013 eV)

## C13H24OS

| isomer | ΔH relative to the lowest isomer listed (eV) |
| --- | --- |
| CS[C@H]1C[C@@H](C(C)(C)C)CC[C@@H]1C(C)=O | 0.000 |
| CS[C@H]1C[C@H](C(C)(C)C)CC[C@H]1C(C)=O | 0.057 |
| CS[C@H]1C[C@H](C(C)(C)C)CC[C@@H]1C(C)=O | 0.057 |
| CS[C@H]1C[C@@H](C(C)(C)C)CC[C@H]1C(C)=O | 0.095 |

## C11H19N7O5

| isomer | ΔH relative to the lowest isomer listed (eV) |
| --- | --- |
| CCO[C@]1(NO)CC[C@@H](NC(=O)c2nn[nH]n2)[C@@H](C(=O)O)CN1 | 0.000 |
| CCO[C@]1(NO)CC[C@@H](NC(=O)c2nn[nH]n2)[C@H](C(=O)O)CN1 | 0.036 |
| CCO[C@]1(NO)CC[C@H](NC(=O)c2nn[nH]n2)[C@H](C(=O)O)CN1 | 0.067 |
| CCO[C@]1(NO)CC[C@H](NC(=O)c2nn[nH]n2)[C@@H](C(=O)O)CN1 | 0.069 |